# Enthalpies of isomers, calculated (isolated molecules, 298.15 K)

## C10H6F3NO2 (±0.7 kcal/mol)

{"isomer": "Oc1cc(-c2ccc(C(F)(F)F)cc2)no1", "enthalpy_above_the_lowest_of_these_kcal_per_mol": 0.0}
{"isomer": "FC(F)(F)c1cc(Oc2ccccc2)on1", "enthalpy_above_the_lowest_of_these_kcal_per_mol": 18.4}
{"isomer": "FC(F)(F)c1cc(Oc2ccccc2)no1", "enthalpy_above_the_lowest_of_these_kcal_per_mol": 20.3}

## C13H19ClN4O4S (±1 kcal/mol)

{"isomer": "CC[C@@](C)(CN(O)CCO)c1coc(OCc2nc(Cl)ns2)n1", "enthalpy_above_the_lowest_of_these_kcal_per_mol": 0.0}
{"isomer": "CCOc1nc(/C(Cl)=C/[C@@H]2CSN[C@]2([N+](=O)[O-])C(C)(C)C)no1", "enthalpy_above_the_lowest_of_these_kcal_per_mol": 46.7}

## C17H25NO2S (±0.3 kcal/mol)

{"isomer": "C#CC1(O[C@@H]2C[C@H]3CCCN[C@@]34CCS[C@H]4O2)CCCC1", "enthalpy_above_the_lowest_of_these_kcal_per_mol": 0.0}
{"isomer": "C#CC1(O[C@@H]2C[C@@H]3CCCN[C@@]34CCS[C@H]4O2)CCCC1", "enthalpy_above_the_lowest_of_these_kcal_per_mol": 3.3}
{"isomer": "C#CC1(O[C@@H]2C[C@@H]3CCCN[C@@]34CCS[C@@H]4O2)CCCC1", "enthalpy_above_the_lowest_of_these_kcal_per_mol": 6.9}
{"isomer": "C#CC1(O[C@@H]2C[C@@H]3CCCN[C@]34CCS[C@H]4O2)CCCC1", "enthalpy_above_the_lowest_of_these_kcal_per_mol": 21.7}